Torsional energies of Cc1ccc(C=C=Cc2ccc(Cl)cc2)cc1, computed (gas phase, the rest relaxed at each angle, atoms numbered as in the SMILES, hydrogens last, machine-learned potential, ±0.004 eV)

| C4-C5-C6-C7 angle (degrees) | torsional energy (eV) |
| --- | --- |
| 0 | 0.000 |
| 60 | 0.134 |
| 120 | 0.133 |
| 180 | 0.000 |
| 240 | 0.133 |
| 300 | 0.134 |